# Computed isomers (isolated molecules, 298.15 K)

## C8H11F3O3 (±1 kJ/mol)

| isomer | enthalpy above the lowest of these (kJ/mol) |
| --- | --- |
| CC(C)/C=C/C(=O)OCOC(F)(F)F | 0.0 |
| CC(C)/C=C\C(=O)OCOC(F)(F)F | 8.0 |

## C10H15NO4 (±1 kJ/mol)

| isomer | enthalpy above the lowest of these (kJ/mol) |
| --- | --- |
| C=C[C@@H](NC(C)=O)OC/C=C\C(=O)OC | 7.5 |
| C=C[C@@H](NC(C)=O)OC/C=C/C(=O)OC | 0.0 |

## C10H9FO2 (±1 kJ/mol)

| isomer | enthalpy above the lowest of these (kJ/mol) |
| --- | --- |
| O=C(/C=C\F)COc1ccccc1 | 10.8 |
| O=C(/C=C/F)COc1ccccc1 | 0.0 |

## C11H9N3O (±3 kJ/mol)

| isomer | enthalpy above the lowest of these (kJ/mol) |
| --- | --- |
| C(#Cc1ncon1)NCc1ccccc1 | 339.8 |
| O=C(Nc1ccccc1)c1cccnn1 | 73.1 |
| CC(=O)c1ccc(C#Cc2ncc[nH]2)[nH]1 | 164.2 |
| O=C(Nc1cnccn1)c1ccccc1 | 0.0 |
| CC(=O)c1cnc2c(C)c[nH]c2c1C#N | 32.8 |
| O=C(Nc1ccnnc1)c1ccccc1 | 90.0 |
| O=C(Cc1cncnn1)c1ccccc1 | 148.2 |
| O=C(Nc1cncnc1)c1ccccc1 | 10.0 |
| C#C[C@@H](Oc1nc[nH]n1)c1ccccc1 | 268.4 |
| O=C(Cc1ccccc1)c1cnncn1 | 160.6 |
| C=Cc1cnc2cc(C=O)nnc2c1C | 184.5 |
| C#Cc1cccc2c(CCO)nnnc12 | 349.2 |

## C15H19N5O (±4 kJ/mol)

| isomer | enthalpy above the lowest of these (kJ/mol) |
| --- | --- |
| O=C(NC1CCCCC1)N1CNc2cc3nc[nH]c3cc21 | 0.0 |
| O=C(Cc1nccc2nccnc12)C1CNCCCNC1 | 194.8 |
| CNC1(NC(=O)c2cncc3cnncc23)CCCCC1 | 152.3 |
| C#C[C@@H]1[C@@H]2C[C@H](NN)[C@@H]2C[C@@H]1NC(=O)c1ccc(N)nc1 | 350.1 |
| CC(C)c1nnc(N)cc1NCc1ccc(C(N)=O)cc1 | 87.1 |
| N[C@@H](CN[C@@H]1CCc2nnoc21)[C@@H]1CNc2ccccc21 | 318.3 |
| N[C@@]12C[C@H]([C@@H](O)c3cccc4cnnnc34)C[C@@H]1CCN2 | 246.1 |
| Cc1c(C#N)ccc(CN)c1/C=N/O/C=N/[C@@H]1CCCN1 | 338.3 |
| C#Cc1ccnnc1/N=C/[C@@H]1CN[C@@H]2C[C@@H](NO)C[C@H]2C1 | 559.8 |
| CN(c1ccncn1)[C@@H]1CC[C@@H]2OCc3[nH]ncc3[C@@H]2C1 | 170.9 |
| NNc1nc(CNC2CCCC2)cc2ccnc(C=O)c12 | 205.3 |
| CCc1ncc(C(=O)c2cncnc2)c(NC)c1N(C)C | 187.4 |

## C8H13NO2 (±0.9 kJ/mol)

| isomer | enthalpy above the lowest of these (kJ/mol) |
| --- | --- |
| C=C[C@@H]1COC(=O)[C@H]1N(C)C | 0.0 |
| C=C[C@@H]1COC(=O)[C@@H]1N(C)C | 5.7 |

## C8H9N (±0.8 kJ/mol)

| isomer | enthalpy above the lowest of these (kJ/mol) |
| --- | --- |
| C=C/C=C\C=C\CC#N | 5.8 |
| C=C/C=C\C=C/CC#N | 15.9 |
| C=C/C=C/C=C\CC#N | 8.6 |
| C=C/C=C/C=C/CC#N | 0.0 |

## C12H18FN5O3 (±1.3 kJ/mol)

| isomer | enthalpy above the lowest of these (kJ/mol) |
| --- | --- |
| CN[C@@H]1CO[C@@]2(F)[C@@H](C(=O)Cc3nnc(N)[nH]3)C[C@H]2[C@@H]1O | 2.7 |
| CN[C@@H]1CO[C@@]2(F)[C@@H](C(=O)Cc3nnc(N)[nH]3)C[C@@H]2[C@H]1O | 46.0 |
| CN[C@@H]1CO[C@@]2(F)[C@H](C[C@H]2C(=O)Cc2nnc(N)[nH]2)[C@H]1O | 0.0 |
| CN[C@@H]1CO[C@@]2(F)[C@H](C(=O)Cc3nnc(N)[nH]3)C[C@H]2[C@@H]1O | 0.5 |